**Bond dissociation enthalpies of Nc1nc2ccc(Br)cc2[nH]1, computed (isolated molecules, 298.15 K, machine-learned potential, ±2 kJ/mol)**

bond  radicals formed                                bond dissociation enthalpy (kJ/mol)
C-Br  Nc1nc2cc[c]cc2[nH]1 + bromine atom, [Br]       345.5
N-H   NC1=Nc2ccc(Br)cc2[N]1 + hydrogen atom, [H]     363.5
N-H   [NH]c1nc2ccc(Br)cc2[nH]1 + hydrogen atom, [H]  365.4
C-N   amino radical, [NH2] + Brc1ccc2n[c][nH]c2c1    469.0
C-H   Nc1nc2c[c]c(Br)cc2[nH]1 + hydrogen atom, [H]   477.8
C-H   Nc1nc2[c]cc(Br)cc2[nH]1 + hydrogen atom, [H]   479.5
C-H   Nc1nc2ccc(Br)[c]c2[nH]1 + hydrogen atom, [H]   479.5